Computed bond lengths and angles of C#C[C@@]1(CC)[C@H](C(=O)Nc2cccc3n[nH]cc23)CC[C@@H]1SC (isolated molecules, atoms numbered as in the SMILES, hydrogens last):

| bond | length (Å) |
| --- | --- |
| C1#C2 | 1.207 |
| C2-C3 | 1.464 |
| C3-C4 | 1.543 |
| C4-C5 | 1.525 |
| C3-C6 | 1.560 |
| C6-C7 | 1.521 |
| C7=O8 | 1.216 |
| C7-N9 | 1.367 |
| N9-C10 | 1.402 |
| C10:C11 | 1.373 |
| C11:C12 | 1.428 |
| C12:C13 | 1.366 |
| C13:C14 | 1.417 |
| C14:N15 | 1.344 |
| N15:N16 | 1.339 |
| N16:C17 | 1.348 |
| C17:C18 | 1.391 |
| C6-C19 | 1.532 |
| C19-C20 | 1.542 |
| C20-C21 | 1.533 |
| C21-S22 | 1.807 |
| S22-C23 | 1.801 |
| C21-C3 | 1.551 |
| C18:C10 | 1.424 |
| C18:C14 | 1.424 |
| C1-H24 | 1.062 |
| C4-H25 | 1.092 |
| C4-H26 | 1.091 |
| C5-H27 | 1.089 |
| C5-H28 | 1.089 |
| C5-H29 | 1.087 |
| C6-H30 | 1.094 |
| N9-H31 | 1.008 |
| C11-H32 | 1.076 |
| C12-H33 | 1.081 |
| C13-H34 | 1.080 |
| N16-H35 | 1.004 |
| C17-H36 | 1.076 |
| C19-H37 | 1.088 |
| C19-H38 | 1.087 |
| C20-H39 | 1.088 |
| C20-H40 | 1.089 |
| C21-H41 | 1.094 |
| C23-H42 | 1.087 |
| C23-H43 | 1.089 |
| C23-H44 | 1.088 |

| angle | value (degrees) |
| --- | --- |
| C1-C2-C3 | 179.0 |
| C2-C3-C4 | 110.8 |
| C2-C3-C6 | 111.8 |
| C2-C3-C21 | 110.2 |
| C4-C3-C6 | 113.7 |
| C4-C3-C21 | 111.1 |
| C6-C3-C21 | 98.7 |
| C3-C4-C5 | 116.3 |
| C3-C6-C7 | 116.0 |
| C3-C6-C19 | 104.7 |
| C7-C6-C19 | 113.0 |
| C6-C7-O8 | 122.7 |
| C6-C7-N9 | 113.2 |
| O8-C7-N9 | 124.1 |